# Isomers, computed (isolated molecules, 298.15 K)

## C8H10F2O2 (±0.9 kJ/mol)

isomer,ΔH relative to the lowest isomer listed (kJ/mol)
C=C(C)[C@@H]1COC(=O)[C@H]1C(F)F,0
C=C(C)[C@@H]1COC(=O)[C@@H]1C(F)F,11

## C11H24BN3O7S (±1.4 kJ/mol)

isomer,ΔH relative to the lowest isomer listed (kJ/mol)
CS[C@@]1(C(O)O)C[C@@H](NB(O)O)C[C@H](NO)[C@]1(O)CNC(C)=O,0
CS[C@@]1(C(O)O)C[C@@H](NB(O)O)C[C@H](NO)[C@@]1(O)CNC(C)=O,1
CS[C@@]1(C(O)O)C[C@H](NB(O)O)C[C@@H](NO)[C@@]1(O)CNC(C)=O,4
CS[C@@]1(C(O)O)C[C@@H](NB(O)O)C[C@@H](NO)[C@@]1(O)CNC(C)=O,8

## C7H10ClNO (±1.9 kJ/mol)

isomer,ΔH relative to the lowest isomer listed (kJ/mol)
COCc1ccc(CCl)[nH]1,0
CC(C)c1cc(CCl)on1,54
C=C/C=C(\CN)C(=O)CCl,57

## C13H16OS (±1 kJ/mol)

isomer,ΔH relative to the lowest isomer listed (kJ/mol)
C=C[C@@H](OC/C=C\SC)c1ccccc1,0
C=C[C@@H](OC/C=C/SC)c1ccccc1,0